Calculated reaction energies (gas phase, 298.15 K, ±0.03 eV):

reaction	type	heat of reaction (eV)
CCCN(C)C(=O)CCO = CCCN(C)C(=O)CC=O + hydrogen ([H][H])	loss of hydrogen from the alcohol	0.906
CCCN(C)C(=O)CCO + water (O) = CCCNC + O=C(O)CCO	hydrolysis of the C(=O)-N bond	0.308
CCCN(C)C(=O)CN + chlorine (ClCl) = CCCN(C)C(=O)C(N)Cl + hydrogen chloride (Cl)	chlorination of a saturated carbon	-1.452
CCCN(C)C(=O)CN + chlorine (ClCl) = CCC(Cl)N(C)C(=O)CN + hydrogen chloride (Cl)	chlorination of a saturated carbon	-1.417
CCCN(C)C(=O)COC + methane (C) = propane (CCC) + COCC(=O)N(C)C	exchange of groups with methane	0.205
CCCN(C)C(=O)COC + chlorine (ClCl) = CCCN(CCl)C(=O)COC + hydrogen chloride (Cl)	chlorination of a saturated carbon	-1.353
CCCN(C)C(=O)CS + chlorine (ClCl) = CCCN(CCl)C(=O)CS + hydrogen chloride (Cl)	chlorination of a saturated carbon	-1.354
CCCN(C)C(=O)CS + water (O) = CCCNC + O=C(O)CS	hydrolysis of the C(=O)-N bond	0.332
CCCN(C)C(=O)Cc1ccccc1 + methane (C) = propane (CCC) + CN(C)C(=O)Cc1ccccc1	exchange of groups with methane	0.249
CCCN(C)C(=O)Cc1ccccc1 + chlorine (ClCl) = CCC(Cl)N(C)C(=O)Cc1ccccc1 + hydrogen chloride (Cl)	chlorination of a saturated carbon	-1.396
CCN(C)C(=O)CBr + water (O) = CCNC + O=C(O)CBr	hydrolysis of the C(=O)-N bond	0.372
CCN(C)C(=O)CBr + chlorine (ClCl) = CN(CCCl)C(=O)CBr + hydrogen chloride (Cl)	chlorination of a saturated carbon	-1.246
CCN(C)C(=O)CC#N + chlorine (ClCl) = CN(CCCl)C(=O)CC#N + hydrogen chloride (Cl)	chlorination of a saturated carbon	-1.224
CCN(C)C(=O)CC#N + water (O) = CCN(C)C(=O)CC(N)=O	addition of water to the C≡N bond	-0.927
CCN(C)C(=O)CC(=O)OC + chlorine (ClCl) = CCN(CCl)C(=O)CC(=O)OC + hydrogen chloride (Cl)	chlorination of a saturated carbon	-1.343
CCN(C)C(=O)CC(=O)OC + methane (C) = CCC(=O)OC + CCN(C)C=O	exchange of groups with methane	0.188
CCN(C)C(=O)CC(C)C + chlorine (ClCl) = CCN(C)C(=O)CC(C)CCl + hydrogen chloride (Cl)	chlorination of a saturated carbon	-1.275
CCN(C)C(=O)CC(C)C + methane (C) = ethane (CC) + CCCC(=O)N(C)CC	exchange of groups with methane	0.193
CCN(C)C(=O)CC(F)(F)F + water (O) = CCNC + O=C(O)CC(F)(F)F	hydrolysis of the C(=O)-N bond	0.299
CCN(C)C(=O)CC(F)(F)F + chlorine (ClCl) = CC(Cl)N(C)C(=O)CC(F)(F)F + hydrogen chloride (Cl)	chlorination of a saturated carbon	-1.377
CCN(C)C(=O)CC(N)=O + chlorine (ClCl) = CC(Cl)N(C)C(=O)CC(N)=O + hydrogen chloride (Cl)	chlorination of a saturated carbon	-1.373
CCN(C)C(=O)CC(N)=O + methane (C) = CCC(=O)N(C)CC + formamide (NC=O)	exchange of groups with methane	0.459
CCN(C)C(=O)CC1CC1 + chlorine (ClCl) = CCN(C)C(=O)CC1(Cl)CC1 + hydrogen chloride (Cl)	chlorination of a saturated carbon	-1.310
CCN(C)C(=O)CC1CC1 + hydrogen ([H][H]) = CCN(C)C(=O)CC(C)C	opening of the three-membered ring with hydrogen	-1.674